Conformers, calculated (gas phase, atoms numbered as in the SMILES, hydrogens last, ±0.1 kcal/mol):

COC/C=C\Cc1ccccc1:

| conformer | shape | energy above the lowest (kcal/mol) |
| --- | --- | --- |
| 1 | C1-O2-C3-C4 69°; O2-C3-C4-C5 -130°; C4-C5-C6-C7 125°; C5-C6-C7-C8 -59° | 0.00 |
| 2 | C1-O2-C3-C4 -175°; O2-C3-C4-C5 -119°; C4-C5-C6-C7 114°; C5-C6-C7-C8 -56° | 0.08 |
| 3 | C1-O2-C3-C4 73°; O2-C3-C4-C5 -119°; C4-C5-C6-C7 122°; C5-C6-C7-C8 78° | 0.14 |
| 4 | C1-O2-C3-C4 -65°; O2-C3-C4-C5 -67°; C4-C5-C6-C7 114°; C5-C6-C7-C8 92° | 0.18 |
| 5 | C1-O2-C3-C4 -72°; O2-C3-C4-C5 118°; C4-C5-C6-C7 113°; C5-C6-C7-C8 96° | 0.37 |

C=C(NO)N(c1nnnc(N(C)C)c1C)C(F)F:

| conformer | shape | energy above the lowest (kcal/mol) |
| --- | --- | --- |
| 1 | C1-C2-N3-O4 123°; C2-N3-O4-H22 109°; C1-C2-N5-C6 -32°; C2-N5-C6-N7 131°; N9-C10-N11-C12 7° | 0.00 |
| 2 | C1-C2-N3-O4 -31°; C2-N3-O4-H22 119°; C1-C2-N5-C6 135°; C2-N5-C6-N7 141°; N9-C10-N11-C12 -135° | 1.81 |
| 3 | C1-C2-N3-O4 119°; C2-N3-O4-H22 97°; C1-C2-N5-C6 140°; C2-N5-C6-N7 89°; N9-C10-N11-C12 131°; hydrogen bond O4-H···N7 2.07 Å | 3.65 |
| 4 | C1-C2-N3-O4 117°; C2-N3-O4-H22 114°; C1-C2-N5-C6 148°; C2-N5-C6-N7 120°; N9-C10-N11-C12 122° | 3.97 |
| 5 | C1-C2-N3-O4 -31°; C2-N3-O4-H22 121°; C1-C2-N5-C6 136°; C2-N5-C6-N7 138°; N9-C10-N11-C12 -131° | 5.56 |